# Calculated bond strengths (gas phase, 298.15 K, some bonds left out, ±0.5 kcal/mol)

## O=NC(O)C[SiH3]

bond: radicals formed; bond dissociation enthalpy (kcal/mol)
- C-N: [N]=O + O[CH]C[SiH3]; 40.7
- C-C: O=N[CH]O + [CH2][SiH3]; 61.3
- C-H: O=N[C](O)C[SiH3] + hydrogen atom, [H]; 65.7
- C-O: O=N[CH]C[SiH3] + hydroxyl radical, [OH]; 68.8
- C-Si: [CH2]C(O)N=O + [SiH3]; 86.4
- Si-H: O=NC(O)C[SiH2] + hydrogen atom, [H]; 92.8
- C-H: O=NC(O)[CH][SiH3] + hydrogen atom, [H]; 97.5

## CC(=O)Nc1cc(C(C)=O)cc(C(F)(F)F)n1

- C-C: CC(=O)Nc1cc([C]=O)cc(C(F)(F)F)n1 + methyl radical, [CH3]; 87.4
- C-N: acetyl radical, C[C]=O + CC(=O)c1cc([NH])nc(C(F)(F)F)c1; 89.3
- C-C: methyl radical, [CH3] + CC(=O)c1cc(N[C]=O)nc(C(F)(F)F)c1; 89.8
- C-H: [CH2]C(=O)c1cc(NC(C)=O)nc(C(F)(F)F)c1 + hydrogen atom, [H]; 96.2
- C-C: CC(=O)Nc1c[c]cc(C(F)(F)F)n1 + acetyl radical, C[C]=O; 96.9
- C-H: [CH2]C(=O)Nc1cc(C(C)=O)cc(C(F)(F)F)n1 + hydrogen atom, [H]; 98.0
- C-C: CC(=O)Nc1cc(C(C)=O)c[c]n1 + F[C](F)F; 105.0
- N-H: CC(=O)[N]c1cc(C(C)=O)cc(C(F)(F)F)n1 + hydrogen atom, [H]; 107.0
- C-N: CC([NH])=O + CC(=O)c1c[c]nc(C(F)(F)F)c1; 112.9
- C-H: CC(=O)Nc1[c]c(C(C)=O)cc(C(F)(F)F)n1 + hydrogen atom, [H]; 113.3
- C-H: CC(=O)Nc1cc(C(C)=O)[c]c(C(F)(F)F)n1 + hydrogen atom, [H]; 116.0
- C-F: CC(=O)Nc1cc(C(C)=O)cc([C](F)F)n1 + fluorine atom, [F]; 118.9

## CC(C)(C)CC=CC#N

- C-C: tert-butyl radical, C[C](C)C + [CH2]C=CC#N; 70.8
- C-H: CC(C)(C)[CH]C=CC#N + hydrogen atom, [H]; 86.6
- C-C: methyl radical, [CH3] + C[C](C)CC=CC#N; 87.5
- C-H: [CH2]C(C)(C)CC=CC#N + hydrogen atom, [H]; 102.6
- C-C: [CH2]C(C)(C)C + [CH]=CC#N; 105.8
- C-H: CC(C)(C)CC=[C]C#N + hydrogen atom, [H]; 107.2
- C-H: CC(C)(C)C[C]=CC#N + hydrogen atom, [H]; 109.2
- C-C: [CH]=CCC(C)(C)C + [C]#N; 133.9

## N#Cc1ccc(CC(N=O)[N+](=O)[O-])cc1

- C-N: N#Cc1ccc(C[CH]N=O)cc1 + O=[N+][O-]; 26.8
- C-N: N#Cc1ccc(C[CH][N+](=O)[O-])cc1 + [N]=O; 32.7
- C-C: [CH2]c1ccc(C#N)cc1 + O=N[CH][N+](=O)[O-]; 49.4
- C-H: N#Cc1ccc(C[C](N=O)[N+](=O)[O-])cc1 + hydrogen atom, [H]; 70.8
- C-H: N#Cc1ccc([CH]C(N=O)[N+](=O)[O-])cc1 + hydrogen atom, [H]; 90.3
- C-H: N#Cc1c[c]c(CC(N=O)[N+](=O)[O-])cc1 + hydrogen atom, [H]; 113.8
- C-H: N#Cc1[c]cc(CC(N=O)[N+](=O)[O-])cc1 + hydrogen atom, [H]; 114.9
- C-C: [C]#N + O=NC(Cc1cc[c]cc1)[N+](=O)[O-]; 133.2

## OB(O)N1CCc2[nH]cnc21

- N-H: OB(O)N1CCC2=C1N=C[N]2 + hydrogen atom, [H]; 76.0
- C-H: OB(O)N1C[CH]c2[nH]cnc21 + hydrogen atom, [H]; 80.8
- C-H: OB(O)N1[CH]Cc2[nH]cnc21 + hydrogen atom, [H]; 90.8
- B-N: O[B]O + c1nc2c([nH]1)CC[N]2; 109.8
- O-H: [O]B(O)N1CCc2[nH]cnc21 + hydrogen atom, [H]; 113.8
- C-H: OB(O)N1CCc2[nH][c]nc21 + hydrogen atom, [H]; 117.1
- B-O: hydroxyl radical, [OH] + O[B]N1CCc2[nH]cnc21; 149.3

## CC(C)(C)CCS

- C-S: [CH2]CC(C)(C)C + sulfanyl radical, [SH]; 74.1
- C-C: [CH2]C(C)(C)C + [CH2]S; 83.0
- C-C: tert-butyl radical, C[C](C)C + [CH2]CS; 85.0
- C-C: methyl radical, [CH3] + C[C](C)CCS; 86.5
- S-H: CC(C)(C)CC[S] + hydrogen atom, [H]; 86.9
- C-H: CC(C)(C)C[CH]S + hydrogen atom, [H]; 93.1
- C-H: CC(C)(C)[CH]CS + hydrogen atom, [H]; 98.3
- C-H: [CH2]C(C)(C)CCS + hydrogen atom, [H]; 101.9

## CSc1cccc(NCc2ccccc2)c1

- C-N: CSc1cccc([NH])c1 + benzyl radical, [CH2]c1ccccc1; 61.7
- C-S: methyl radical, [CH3] + [S]c1cccc(NCc2ccccc2)c1; 67.8
- C-H: CSc1cccc(N[CH]c2ccccc2)c1 + hydrogen atom, [H]; 81.9
- C-S: C[S] + [c]1cccc(NCc2ccccc2)c1; 87.2
- N-H: CSc1cccc([N]Cc2ccccc2)c1 + hydrogen atom, [H]; 89.5
- C-H: [CH2]Sc1cccc(NCc2ccccc2)c1 + hydrogen atom, [H]; 94.4
- C-C: [CH2]Nc1cccc(SC)c1 + phenyl radical, [c]1ccccc1; 94.8
- C-N: CSc1c[c]ccc1 + [NH]Cc1ccccc1; 102.1
- C-H: CSc1[c]c(NCc2ccccc2)ccc1 + hydrogen atom, [H]; 111.3
- C-H: CSc1c[c]cc(NCc2ccccc2)c1 + hydrogen atom, [H]; 112.3
- C-H: CSc1cccc(NCc2c[c]ccc2)c1 + hydrogen atom, [H]; 112.4
- C-H: CSc1cccc(NCc2[c]cccc2)c1 + hydrogen atom, [H]; 112.4
- C-H: CSc1cccc(NCc2cc[c]cc2)c1 + hydrogen atom, [H]; 112.9
- C-H: CSc1cc[c]c(NCc2ccccc2)c1 + hydrogen atom, [H]; 113.8
- C-H: CSc1[c]ccc(NCc2ccccc2)c1 + hydrogen atom, [H]; 114.3

## C=CC(CS)CCN(C)C

- C-C: C=C[CH]CCN(C)C + [CH2]S; 68.6
- C-C: C=C[CH]CS + [CH2]CN(C)C; 73.9
- C-S: [CH2]C(C=C)CCN(C)C + sulfanyl radical, [SH]; 74.8
- C-N: C=CC(CS)CC[N]C + methyl radical, [CH3]; 77.8
- C-N: [CH2]CC(C=C)CS + C[N]C; 79.8
- C-C: [CH2]C(C=C)CS + [CH2]N(C)C; 81.1
- C-H: C=C[C](CS)CCN(C)C + hydrogen atom, [H]; 82.8
- S-H: C=CC(C[S])CCN(C)C + hydrogen atom, [H]; 85.1
- C-H: C=CC(CS)C[CH]N(C)C + hydrogen atom, [H]; 92.3
- C-H: [CH2]N(C)CCC(C=C)CS + hydrogen atom, [H]; 93.8
- C-H: C=CC([CH]S)CCN(C)C + hydrogen atom, [H]; 94.3
- C-C: vinyl radical, [CH]=C + CN(C)CC[CH]CS; 97.1
- C-H: C=CC([CH]CN(C)C)CS + hydrogen atom, [H]; 98.2
- C-H: C=[C]C(CS)CCN(C)C + hydrogen atom, [H]; 107.4
- C-H: [CH]=CC(CS)CCN(C)C + hydrogen atom, [H]; 111.4